## Isomers (computed, isolated molecules, 298.15 K)

### C6H12N2O3 (±0.9 kJ/mol)

| isomer | relative enthalpy (kJ/mol) |
| --- | --- |
| NC(=O)[C@]1(NO)CC[C@H](O)C1 | 0.0 |
| NC(=O)[C@]1(NO)CC[C@@H](O)C1 | 5.2 |

### C16H26N2OS (±4 kJ/mol)

| isomer | relative enthalpy (kJ/mol) |
| --- | --- |
| CN(C)[C@H](Nc1cccc(O)c1)[C@@H]1CCCCCCS1 | 0.0 |
| C(=N/[C@H]1COC[C@H]2CSCC[C@@H]21)/[C@H]1C[C@@H]2CCN[C@@H]2C1 | 7.5 |
| c1ncc(NC[C@H]2CCSC[C@@H]3CCCCC[C@H]3C2)o1 | 17.7 |
| CN(c1ccon1)[C@H]1CCCC[C@@H]1SC1CCCCC1 | 53.8 |

### C11H18S2 (±1 kJ/mol)

| isomer | relative enthalpy (kJ/mol) |
| --- | --- |
| C1CC[C@H]2C[C@@H]3SCS[C@@H]3C[C@@H]2C1 | 0.0 |
| C1CC[C@H]2C[C@H]3SCS[C@@H]3C[C@@H]2C1 | 0.9 |
| C1CC[C@H]2C[C@@H]3SCS[C@H]3C[C@@H]2C1 | 27.9 |
| C1CC[C@@H]2C[C@H]3SCS[C@H]3C[C@@H]2C1 | 34.4 |